**Isomers, calculated (isolated molecules, 298.15 K)**

C6H9F3O (±0.2 kcal/mol):

isomer	ΔH relative to the lowest isomer listed (kcal/mol)
COC/C=C/CC(F)(F)F	0.0
COC/C=C\CC(F)(F)F	1.5

C9H12O2 (±0.2 kcal/mol):

isomer	ΔH relative to the lowest isomer listed (kcal/mol)
C=C/C=C(\CC=C)C(=O)OC	0.0
C=C/C=C(/CC=C)C(=O)OC	1.5

C10H11NO (±0.5 kcal/mol):

isomer	ΔH relative to the lowest isomer listed (kcal/mol)
C=Cc1ccc(NC(C)=O)cc1	0.0
NC(=O)c1cccc(C2CC2)c1	4.1
COCc1ccc(CC#N)cc1	19.1

C18H21ClFNO2 (±0.3 kcal/mol):

isomer	ΔH relative to the lowest isomer listed (kcal/mol)
Cc1cccc2cc(O[C@]3(Cl)CC[C@]4(F)CCNC[C@H]4C3)oc12	0.0
Cc1cccc2cc(O[C@]3(Cl)CC[C@@]4(F)CCNC[C@@H]4C3)oc12	0.4
Cc1cccc2cc(O[C@]3(Cl)CC[C@@]4(F)CCNC[C@H]4C3)oc12	3.2
Cc1cccc2cc(O[C@]3(Cl)CC[C@]4(F)CCNC[C@@H]4C3)oc12	3.4

C11H11NO2 (±0.6 kcal/mol):

isomer	ΔH relative to the lowest isomer listed (kcal/mol)
CC(=O)OCCc1ccc(C#N)cc1	0.0
CC(=O)NCC(=C=O)c1ccccc1	12.5
CN(C)c1cc(=O)c2ccccc2o1	12.7
COc1ccc(CC(=O)CC#N)cc1	22.0
C#Cc1cccc(C(=O)OCCN)c1	38.4
C#Cc1cccc(C(=O)NCOC)c1	44.1

C5H5BrO2 (±0.4 kcal/mol):

isomer	ΔH relative to the lowest isomer listed (kcal/mol)
OCc1ccc(Br)o1	0.0
O=C(O)CC#CCBr	3.8
COC(=O)C=C=CBr	14.3
CC(=O)OC#CCBr	24.0

C7H12O2 (±0.19 kcal/mol):

isomer	ΔH relative to the lowest isomer listed (kcal/mol)
C1C[C@H]2CCO[C@H]2CO1	0.0
C1C[C@H]2CCO[C@@H]2CO1	2.6

C8H12O3 (±0.5 kcal/mol):

isomer	ΔH relative to the lowest isomer listed (kcal/mol)
C=CC[C@H](CC(C)=O)C(=O)O	0.0
O=CC[C@H](CC(=O)O)C1CC1	12.8
CC/C=C/[C@H](C=O)OC(C)=O	14.9
CC(=O)CC(=O)/C=C/[C@H](C)O	16.7
COC(=O)[C@H]1CCC=C1OC	17.8
CO[C@H](CO)Cc1ccco1	31.2
C=CCCC(=O)C(=O)COC	40.6
COC(=O)[C@H]1O[C@@H]1C1CCC1	44.2